Conformers (computed, gas phase, atoms numbered as in the SMILES, hydrogens last, ±0.1 kcal/mol)

O=C(O)CC[C@H](O)[C@H](O)Oc1ccccc1

| conformer | shape | energy above the lowest (kcal/mol) |
| --- | --- | --- |
| 1 | O1-C2-O3-H17 0°; O1-C2-C4-C5 -5°; C2-C4-C5-C6 -72°; C4-C5-C6-O7 -64°; C5-C6-O7-H23 -63°; hydrogen bond O9-H···O7 2.25 Å | 0.00 |
| 2 | O1-C2-O3-H17 -1°; O1-C2-C4-C5 -14°; C2-C4-C5-C6 69°; C4-C5-C6-O7 -86°; C5-C6-O7-H23 42°; hydrogen bond O7-H···O1 1.84 Å; hydrogen bond O9-H···O7 2.05 Å | 0.80 |
| 3 | O1-C2-O3-H17 1°; O1-C2-C4-C5 8°; C2-C4-C5-C6 62°; C4-C5-C6-O7 173°; C5-C6-O7-H23 -57°; hydrogen bond O9-H···O7 2.15 Å | 1.09 |
| 4 | O1-C2-O3-H17 0°; O1-C2-C4-C5 2°; C2-C4-C5-C6 -173°; C4-C5-C6-O7 60°; C5-C6-O7-H23 -175° | 2.47 |
| 5 | O1-C2-O3-H17 0°; O1-C2-C4-C5 -2°; C2-C4-C5-C6 -70°; C4-C5-C6-O7 -67°; C5-C6-O7-H23 129° | 2.88 |

O=C(O)CC[C@H](O)[C@@H](O)Oc1ccccc1

| conformer | shape | energy above the lowest (kcal/mol) |
| --- | --- | --- |
| 1 | O1-C2-O3-H17 -1°; O1-C2-C4-C5 20°; C2-C4-C5-C6 83°; C4-C5-C6-O7 62°; C5-C6-O7-H23 -88°; hydrogen bond O9-H···O1 1.90 Å | 0.00 |
| 2 | O1-C2-O3-H17 0°; O1-C2-C4-C5 3°; C2-C4-C5-C6 -178°; C4-C5-C6-O7 -61°; C5-C6-O7-H23 175°; hydrogen bond O9-H···O7 2.25 Å | 1.81 |
| 3 | O1-C2-O3-H17 1°; O1-C2-C4-C5 -104°; C2-C4-C5-C6 -179°; C4-C5-C6-O7 -62°; C5-C6-O7-H23 175°; hydrogen bond O9-H···O7 2.25 Å | 2.91 |
| 4 | O1-C2-O3-H17 4°; O1-C2-C4-C5 -116°; C2-C4-C5-C6 80°; C4-C5-C6-O7 66°; C5-C6-O7-H23 -170° | 3.41 |
| 5 | O1-C2-O3-H17 0°; O1-C2-C4-C5 12°; C2-C4-C5-C6 80°; C4-C5-C6-O7 -51°; C5-C6-O7-H23 -48°; hydrogen bond O7-H···O1 2.25 Å | 4.49 |